**Calculated bond strengths of CP(C)(=O)CC(=O)OC[N+](=O)[O-] (isolated molecules, 298.15 K, machine-learned potential, ±0.5 kcal/mol)**

| bond | radicals formed | bond dissociation enthalpy (kcal/mol) |
| --- | --- | --- |
| C-P | [CH3] (methyl radical) + C[P](=O)CC(=O)OC[N+](=O)[O-] | 88.7 |
| C-P | C[P](C)=O + [CH2]C(=O)OC[N+](=O)[O-] | 82.7 |
| C-C | [CH2]P(C)(C)=O + O=[C]OC[N+](=O)[O-] | 98.6 |
| C-O | CP(C)(=O)C[C]=O + [O]C[N+](=O)[O-] | 100.8 |
| C-O | CP(C)(=O)CC([O])=O + [CH2][N+](=O)[O-] | 88.9 |
| C-H | [CH2]P(C)(=O)CC(=O)OC[N+](=O)[O-] + [H] (hydrogen atom) | 103.3 |
| C-H | CP(C)(=O)[CH]C(=O)OC[N+](=O)[O-] + [H] (hydrogen atom) | 98.9 |
| C-H | CP(C)(=O)CC(=O)O[CH][N+](=O)[O-] + [H] (hydrogen atom) | 99.7 |
| C-N | [CH2]OC(=O)CP(C)(C)=O + O=[N+][O-] | 59.8 |